**Heats of reaction, computed (gas phase, 298.15 K, ±1.8 to 5 kJ/mol)**

| reaction | type | ΔH (kJ/mol) |
| --- | --- | --- |
| CSc1cscc1C1CC1 + hydrogen, [H][H] ⇌ CSc1cscc1C(C)C | opening of the three-membered ring with hydrogen | -152 |
| CSc1cscc1C1CC1 + chlorine, ClCl ⇌ CSc1c(C2CC2)csc1Cl + hydrogen chloride, Cl | chlorination of the aromatic ring | -105 |
| CSc1cscc1C1CC1 + chlorine, ClCl ⇌ CSc1cscc1C1CC1Cl + hydrogen chloride, Cl | chlorination of a saturated carbon | -117 |
| CSc1cscc1C1CC1 + hydrogen, [H][H] ⇌ CCCc1cscc1SC | opening of the three-membered ring with hydrogen | -150 |
| CSc1cscc1C1CC1 + nitric acid, O[N+](=O)[O-] ⇌ CSc1c(C2CC2)csc1[N+](=O)[O-] + water, O | nitration of the aromatic ring with nitric acid | -99 |
| CSc1cscc1C1CC1 + chlorine, ClCl ⇌ ClCSc1cscc1C1CC1 + hydrogen chloride, Cl | chlorination of a saturated carbon | -115 |
| CSc1cscc1C1CC1 + nitric acid, O[N+](=O)[O-] ⇌ CSc1csc([N+](=O)[O-])c1C1CC1 + water, O | nitration of the aromatic ring with nitric acid | -101 |
| CSc1cscc1C1CC1 + chlorine, ClCl ⇌ CSc1csc(Cl)c1C1CC1 + hydrogen chloride, Cl | chlorination of the aromatic ring | -104 |
| C=CC(O)c1snnc1CNc1ccncn1 + hydrogen chloride, Cl ⇌ CC(Cl)C(O)c1snnc1CNc1ccncn1 | addition of hydrogen chloride to the C=C bond | -71 |
| C=CC(O)c1snnc1CNc1ccncn1 ⇌ C=CC(=O)c1snnc1CNc1ccncn1 + hydrogen, [H][H] | loss of hydrogen from the alcohol | 72 |
| C=CC(O)c1snnc1CNc1ccncn1 + bromine, BrBr ⇌ OC(c1snnc1CNc1ccncn1)C(Br)CBr | addition of bromine to the C=C bond | -107 |
| C=CC(O)c1snnc1CNc1ccncn1 + water, O ⇌ CC(O)C(O)c1snnc1CNc1ccncn1 | addition of water to the C=C bond | -59 |
| C=CC(O)c1snnc1CNc1ccncn1 + chlorine, ClCl ⇌ C=CC(O)c1snnc1C(Cl)Nc1ccncn1 + hydrogen chloride, Cl | chlorination of a saturated carbon | -103 |
| C=CC(O)c1snnc1CNc1ccncn1 + chlorine, ClCl ⇌ C=CC(O)(Cl)c1snnc1CNc1ccncn1 + hydrogen chloride, Cl | chlorination of a saturated carbon | -133 |
| C=CC(O)c1snnc1CNc1ccncn1 + hydrogen, [H][H] ⇌ CCC(O)c1snnc1CNc1ccncn1 | hydrogenation of the C=C bond | -135 |
| C=CC(O)c1snnc1CNc1ccncn1 + chlorine, ClCl ⇌ C=CC(O)c1snnc1CNc1cc(Cl)ncn1 + hydrogen chloride, Cl | chlorination of the aromatic ring | -129 |
| COc1ncc(Cc2ccccc2)cn1 + nitric acid, O[N+](=O)[O-] ⇌ COc1ncc(Cc2ccccc2)c([N+](=O)[O-])n1 + water, O | nitration of the aromatic ring with nitric acid | -113 |
| COc1ncc(Cc2ccccc2)cn1 + methane, C ⇌ COc1ncc(C)cn1 + toluene, Cc1ccccc1 | exchange of groups with methane | 10 |
| COc1ncc(Cc2ccccc2)cn1 + chlorine, ClCl ⇌ COc1ncc(Cc2ccc(Cl)cc2)cn1 + hydrogen chloride, Cl | chlorination of the aromatic ring | -122 |
| COc1ncc(Cc2ccccc2)cn1 + chlorine, ClCl ⇌ COc1ncc(Cc2ccccc2)c(Cl)n1 + hydrogen chloride, Cl | chlorination of the aromatic ring | -133 |
| COc1ncc(Cc2ccccc2)cn1 + chlorine, ClCl ⇌ COc1ncc(C(Cl)c2ccccc2)cn1 + hydrogen chloride, Cl | chlorination of a saturated carbon | -115 |
| COc1ncc(Cc2ccccc2)cn1 + nitric acid, O[N+](=O)[O-] ⇌ COc1ncc(Cc2ccccc2[N+](=O)[O-])cn1 + water, O | nitration of the aromatic ring with nitric acid | -119 |
| COc1ncc(Cc2ccccc2)cn1 + chlorine, ClCl ⇌ ClCOc1ncc(Cc2ccccc2)cn1 + hydrogen chloride, Cl | chlorination of a saturated carbon | -122 |
| CON1CCC(N(C)C)CC1=O + chlorine, ClCl ⇌ CON1CC(Cl)C(N(C)C)CC1=O + hydrogen chloride, Cl | chlorination of a saturated carbon | -120 |
| CON1CCC(N(C)C)CC1=O + chlorine, ClCl ⇌ CON1CCC(N(C)CCl)CC1=O + hydrogen chloride, Cl | chlorination of a saturated carbon | -145 |
| CN1CCC(C=O)CC1 + hydrogen cyanide, C#N ⇌ CN1CCC(C(O)C#N)CC1 | addition of hydrogen cyanide to the carbonyl group | -59 |
| CN1CCC(C=O)CC1 + hydrogen, [H][H] ⇌ CN1CCC(CO)CC1 | hydrogenation of the C=O bond | -71 |
| CN1CCC(C=O)CC1 + chlorine, ClCl ⇌ CN1CCC(Cl)(C=O)CC1 + hydrogen chloride, Cl | chlorination of a saturated carbon | -131 |
| CN1CCC(C=O)CC1 + methanol, CO ⇌ COC(O)C1CCN(C)CC1 | addition of methanol to the carbonyl group | -49 |
| CN1CCC(C=O)CC1 + water, O ⇌ CN1CCC(C(O)O)CC1 | hydration of the carbonyl group | -29 |
| CN1CCC(C=O)CC1 + methane, C ⇌ formaldehyde, C=O + CC1CCN(C)CC1 | exchange of groups with methane | 41 |
| CN1CCC(C=O)CC1 + methylamine, CN ⇌ CN=CC1CCN(C)CC1 + water, O | imine formation with methylamine | -21 |
| CN1CCC(C=O)CC1 + hydrogen peroxide, OO ⇌ CN1CCC(C(=O)O)CC1 + water, O | oxidation of the C(=O)-H group with hydrogen peroxide | -370 |
| CCC(N)C(=O)NCCc1ccccc1 + methane, C ⇌ CCC(N)C(=O)NC + ethylbenzene, CCc1ccccc1 | exchange of groups with methane | 27 |
| CCC(N)C(=O)NCCc1ccccc1 + chlorine, ClCl ⇌ CCC(N)C(=O)NCCc1ccc(Cl)cc1 + hydrogen chloride, Cl | chlorination of the aromatic ring | -123 |
| CCC(N)C(=O)NCCc1ccccc1 + chlorine, ClCl ⇌ CC(Cl)C(N)C(=O)NCCc1ccccc1 + hydrogen chloride, Cl | chlorination of a saturated carbon | -133 |
| CCC(N)C(=O)NCCc1ccccc1 + methane, C ⇌ CC(=O)NCCc1ccccc1 + CCCN | exchange of groups with methane | 32 |
| CCC(N)C(=O)NCCc1ccccc1 + chlorine, ClCl ⇌ NC(CCCl)C(=O)NCCc1ccccc1 + hydrogen chloride, Cl | chlorination of a saturated carbon | -115 |
| CCC(N)C(=O)NCCc1ccccc1 + nitric acid, O[N+](=O)[O-] ⇌ CCC(N)C(=O)NCCc1ccccc1[N+](=O)[O-] + water, O | nitration of the aromatic ring with nitric acid | -114 |
| CCC(N)C(=O)NCCc1ccccc1 + chlorine, ClCl ⇌ CCC(N)C(=O)NCCc1cccc(Cl)c1 + hydrogen chloride, Cl | chlorination of the aromatic ring | -118 |
| CCC(N)C(=O)NCCc1ccccc1 + water, O ⇌ CCC(N)C(=O)O + NCCc1ccccc1 | hydrolysis of the C(=O)-N bond | 39 |
| N#Cc1ccc(C(Cc2ccncc2)N=O)cc1 + methane, C ⇌ Cc1ccc(C#N)cc1 + O=NCCc1ccncc1 | exchange of groups with methane | 16 |
| N#Cc1ccc(C(Cc2ccncc2)N=O)cc1 + chlorine, ClCl ⇌ N#Cc1ccc(C(Cc2ccncc2)N=O)c(Cl)c1 + hydrogen chloride, Cl | chlorination of the aromatic ring | -116 |
| N#Cc1ccc(C(Cc2ccncc2)N=O)cc1 + chlorine, ClCl ⇌ N#Cc1ccc(C(Cl)(Cc2ccncc2)N=O)cc1 + hydrogen chloride, Cl | chlorination of a saturated carbon | -113 |
| N#Cc1ccc(C(Cc2ccncc2)N=O)cc1 + chlorine, ClCl ⇌ N#Cc1ccc(C(N=O)C(Cl)c2ccncc2)cc1 + hydrogen chloride, Cl | chlorination of a saturated carbon | -113 |
| N#Cc1ccc(C(Cc2ccncc2)N=O)cc1 + chlorine, ClCl ⇌ N#Cc1ccc(C(Cc2ccnc(Cl)c2)N=O)cc1 + hydrogen chloride, Cl | chlorination of the aromatic ring | -128 |
| N#Cc1ccc(C(Cc2ccncc2)N=O)cc1 + water, O ⇌ NC(=O)c1ccc(C(Cc2ccncc2)N=O)cc1 | addition of water to the C≡N bond | -74 |
| N#Cc1ccc(C(Cc2ccncc2)N=O)cc1 + methane, C ⇌ CC(N=O)c1ccc(C#N)cc1 + Cc1ccncc1 | exchange of groups with methane | 11 |
| N#Cc1ccc(C(Cc2ccncc2)N=O)cc1 + nitric acid, O[N+](=O)[O-] ⇌ N#Cc1ccc(C(Cc2ccncc2)N=O)c([N+](=O)[O-])c1 + water, O | nitration of the aromatic ring with nitric acid | -101 |
| O=Cc1c[nH]c(C=O)n1 + water, O ⇌ O=Cc1c[nH]c(C(O)O)n1 | hydration of the carbonyl group | -17 |
| O=Cc1c[nH]c(C=O)n1 + hydrogen peroxide, OO ⇌ O=Cc1c[nH]c(C(=O)O)n1 + water, O | oxidation of the C(=O)-H group with hydrogen peroxide | -360 |
| O=Cc1c[nH]c(C=O)n1 + chlorine, ClCl ⇌ O=Cc1nc(C=O)c(Cl)[nH]1 + hydrogen chloride, Cl | chlorination of the aromatic ring | -101 |
| O=Cc1c[nH]c(C=O)n1 + methanol, CO ⇌ COC(O)c1nc(C=O)c[nH]1 | addition of methanol to the carbonyl group | -39 |
| O=Cc1c[nH]c(C=O)n1 + hydroxylamine, NO ⇌ O=Cc1c[nH]c(C=NO)n1 + water, O | oxime formation | -60 |
| O=Cc1c[nH]c(C=O)n1 + hydrogen cyanide, C#N ⇌ N#CC(O)c1c[nH]c(C=O)n1 | addition of hydrogen cyanide to the carbonyl group | -41 |
| O=Cc1c[nH]c(C=O)n1 + methylamine, CN ⇌ CN=Cc1nc(C=O)c[nH]1 + water, O | imine formation with methylamine | -32 |
| O=Cc1c[nH]c(C=O)n1 + methylamine, CN ⇌ CN=Cc1c[nH]c(C=O)n1 + water, O | imine formation with methylamine | -25 |
| CS(=O)(=O)c1cccc(C(F)F)c1CN + chlorine, ClCl ⇌ CS(=O)(=O)c1cccc(C(F)F)c1C(N)Cl + hydrogen chloride, Cl | chlorination of a saturated carbon | -123 |
| CS(=O)(=O)c1cccc(C(F)F)c1CN + chlorine, ClCl ⇌ NCc1c(C(F)F)cccc1S(=O)(=O)CCl + hydrogen chloride, Cl | chlorination of a saturated carbon | -96 |
| CS(=O)(=O)c1cccc(C(F)F)c1CN + methane, C ⇌ methylamine, CN + Cc1c(C(F)F)cccc1S(C)(=O)=O | exchange of groups with methane | 26 |
| CS(=O)(=O)c1cccc(C(F)F)c1CN + nitric acid, O[N+](=O)[O-] ⇌ CS(=O)(=O)c1cc([N+](=O)[O-])cc(C(F)F)c1CN + water, O | nitration of the aromatic ring with nitric acid | -115 |
| CS(=O)(=O)c1cccc(C(F)F)c1CN + nitric acid, O[N+](=O)[O-] ⇌ CS(=O)(=O)c1c([N+](=O)[O-])ccc(C(F)F)c1CN + water, O | nitration of the aromatic ring with nitric acid | -86 |
| CS(=O)(=O)c1cccc(C(F)F)c1CN + chlorine, ClCl ⇌ CS(=O)(=O)c1cc(Cl)cc(C(F)F)c1CN + hydrogen chloride, Cl | chlorination of the aromatic ring | -117 |
| CS(=O)(=O)c1cccc(C(F)F)c1CN + chlorine, ClCl ⇌ CS(=O)(=O)c1ccc(Cl)c(C(F)F)c1CN + hydrogen chloride, Cl | chlorination of the aromatic ring | -107 |
| CS(=O)(=O)c1cccc(C(F)F)c1CN + methane, C ⇌ Cc1cccc(S(C)(=O)=O)c1CN + FCF | exchange of groups with methane | 21 |
| O=P(O)(O)OC=CF + water, O ⇌ O=P(O)(O)OC(O)CF | addition of water to the C=C bond | -85 |
| O=P(O)(O)OC=CF + water, O ⇌ phosphoric acid, O=P(O)(O)O + OC=CF | hydrolysis of the phosphate | -15 |
| O=P(O)(O)OC=CF + hydrogen bromide, Br ⇌ O=P(O)(O)OCC(F)Br | addition of hydrogen bromide to the C=C bond | -82 |
| O=P(O)(O)OC=CF + hydrogen bromide, Br ⇌ O=P(O)(O)OC(Br)CF | addition of hydrogen bromide to the C=C bond | -81 |
| O=P(O)(O)OC=CF + 1,3-butadiene, C=CC=C ⇌ O=P(O)(O)OC1CC=CCC1F | Diels-Alder reaction with 1,3-butadiene | -206 |
| O=P(O)(O)OC=CF + hydrogen, [H][H] ⇌ O=P(O)(O)OCCF | hydrogenation of the C=C bond | -140 |
| O=P(O)(O)OC=CF + water, O ⇌ O=P(O)(O)OCC(O)F | addition of water to the C=C bond | -103 |
| O=P(O)(O)OC=CF + bromine, BrBr ⇌ O=P(O)(O)OC(Br)C(F)Br | addition of bromine to the C=C bond | -113 |
| N#Cc1ccnc(C=O)n1 + nitric acid, O[N+](=O)[O-] ⇌ N#Cc1nc(C=O)ncc1[N+](=O)[O-] + water, O | nitration of the aromatic ring with nitric acid | -77 |
| N#Cc1ccnc(C=O)n1 + nitric acid, O[N+](=O)[O-] ⇌ N#Cc1cc([N+](=O)[O-])nc(C=O)n1 + water, O | nitration of the aromatic ring with nitric acid | -95 |
| N#Cc1ccnc(C=O)n1 + methanol, CO ⇌ COC(O)c1nccc(C#N)n1 | addition of methanol to the carbonyl group | -65 |
| N#Cc1ccnc(C=O)n1 + hydrogen peroxide, OO ⇌ N#Cc1ccnc(C(=O)O)n1 + water, O | oxidation of the C(=O)-H group with hydrogen peroxide | -359 |
| N#Cc1ccnc(C=O)n1 + chlorine, ClCl ⇌ N#Cc1cc(Cl)nc(C=O)n1 + hydrogen chloride, Cl | chlorination of the aromatic ring | -122 |
| N#Cc1ccnc(C=O)n1 + methane, C ⇌ formaldehyde, C=O + Cc1nccc(C#N)n1 | exchange of groups with methane | 15 |
| N#Cc1ccnc(C=O)n1 + hydrogen cyanide, C#N ⇌ N#Cc1ccnc(C(O)C#N)n1 | addition of hydrogen cyanide to the carbonyl group | -65 |
| C=NCCC#N + chlorine, ClCl ⇌ C=NCC(Cl)C#N + hydrogen chloride, Cl | chlorination of a saturated carbon | -98 |
| C=NCCC#N + methane, C ⇌ hydrogen cyanide, C#N + C=NCCC | exchange of groups with methane | 40 |
| C=NCCC#N + hydrogen, [H][H] ⇌ CNCCC#N | hydrogenation of the C=N bond | -100 |
| C=NCCC#N + chlorine, ClCl ⇌ C=NC(Cl)CC#N + hydrogen chloride, Cl | chlorination of a saturated carbon | -128 |
| C=NCCC#N + water, O ⇌ C=NCCC(N)=O | addition of water to the C≡N bond | -78 |
| C=NCCC#N + methane, C ⇌ C=NCC + acetonitrile, CC#N | exchange of groups with methane | 7 |